# Calculated electron affinities of radicals (isolated molecules, 298.15 K, ±0.02 eV)

| radical | anion | electron affinity (eV) |
| --- | --- | --- |
| C=C(C)[C](C(=O)O)C(=O)O | C=C(C)[C-](C(=O)O)C(=O)O | 3.161 |
| C=C(C)C(C([O])=O)C(=O)O | C=C(C)C(C(=O)[O-])C(=O)O | 4.606 |
| C=C[C](C(=O)O)C(=O)O | C=C[C-](C(=O)O)C(=O)O | 3.087 |
| C=CC(C([O])=O)C(=O)O | C=CC(C(=O)[O-])C(=O)O | 4.611 |